Computed acidities (isolated molecules, 298.15 K, ±2 kJ/mol)

CC#CCN(C=O)CC(N)=O:

ion formed: atom, deprotonation enthalpy (kJ/mol)
CC#CCN(C=O)CC([NH-])=O: N, 1467
CC#CCN(C=O)[CH-]C(N)=O: C, 1515

CC#CCN(C=O)CS:

CC#CCN(C=O)C[S-]: S, 1426

CC(=O)CCN(C=O)CBr:

CC(=O)[CH-]CN(C=O)CBr: C, 1458
[CH2-]C(=O)CCN(C=O)CBr: C, 1476

CC(=O)CCN(C=O)CF:

CC(=O)[CH-]CN(C=O)CF: C, 1476
[CH2-]C(=O)CCN(C=O)CF: C, 1487

CC(=O)CCN(C=O)CO:

CC(=O)[CH-]CN(C=O)CO: C, 1444
[CH2-]C(=O)CCN(C=O)CO: C, 1455
CC(=O)CCN(C=O)C[O-]: O, 1490

CC(=O)CCN(C=O)COc1ccccc1:

CC(=O)[CH-]CN(C=O)COc1ccccc1: C, 1463
[CH2-]C(=O)CCN(C=O)COc1ccccc1: C, 1484

CC(=O)CN(C)C=O:

CC(=O)[CH-]N(C)C=O: C, 1473
[CH2-]C(=O)CN(C)C=O: C, 1492

CC(=O)CN(C=O)CNC(C)=O:

CC(=O)[CH-]N(C=O)CNC(C)=O: C, 1438
[CH2-]C(=O)CN(C=O)CNC(C)=O: C, 1454
CC(=O)CN(C=O)C[N-]C(C)=O: N, 1460
[CH2-]C(=O)NCN(C=O)CC(C)=O: C, 1523

CC(=O)CN(C=O)CS(C)=O:

CC(=O)[CH-]N(C=O)CS(C)=O: C, 1454
[CH2-]C(=O)CN(C=O)CS(C)=O: C, 1459
CC(=O)CN(C=O)[CH-]S(C)=O: C, 1496
[CH2-]S(=O)CN(C=O)CC(C)=O: C, 1519

CC(=O)NCN(C=O)CC(C)(C)C:

CC(=O)[N-]CN(C=O)CC(C)(C)C: N, 1458
[CH2-]C(=O)NCN(C=O)CC(C)(C)C: C, 1536

CC(=O)NCN(C=O)CCC#N:

CC(=O)[N-]CN(C=O)CCC#N: N, 1431
CC(=O)NCN(C=O)C[CH-]C#N: C, 1478
[CH2-]C(=O)NCN(C=O)CCC#N: C, 1507